## Computed deprotonation enthalpies (gas phase, 298.15 K, from a machine-learned potential, ±2 kJ/mol)

### CC(=O)CC=CCCN

| ion formed | atom | deprotonation enthalpy (kJ/mol) |
| --- | --- | --- |
| CC(=O)[CH-]C=CCCN | C | 1472 |
| [CH2-]C(=O)CC=CCCN | C | 1508 |
| CC(=O)CC=CCC[NH-] | N | 1619 |

### CC(=O)NCC=CCF

| ion formed | atom | deprotonation enthalpy (kJ/mol) |
| --- | --- | --- |
| CC(=O)[N-]CC=CCF | N | 1481 |
| [CH2-]C(=O)NCC=CCF | C | 1556 |

### CC(=O)NCC=CCS

| ion formed | atom | deprotonation enthalpy (kJ/mol) |
| --- | --- | --- |
| CC(=O)NCC=CC[S-] | S | 1415 |
| CC(=O)[N-]CC=CCS | N | 1485 |
| [CH2-]C(=O)NCC=CCS | C | 1559 |

### CC(C)CC=CCCN

| ion formed | atom | deprotonation enthalpy (kJ/mol) |
| --- | --- | --- |
| CC(C)CC=CCC[NH-] | N | 1647 |

### CC=CCC(=O)OO

| ion formed | atom | deprotonation enthalpy (kJ/mol) |
| --- | --- | --- |
| CC=C[CH-]C(=O)OO | C | 1450 |
| CC=CCC(=O)O[O-] | O | 1479 |